Computed conformers of NS(=O)(=O)[C@@H]1CC[C@@H](NC[C@@H]2CCCN2)CN1 (gas phase, atoms numbered as in the SMILES, hydrogens last, ±0.1 kcal/mol)

| conformer | shape | ΔE (kcal/mol) |
| --- | --- | --- |
| 1 | H18-N1-S2-O3 -126°; N1-S2-C5-C6 -70°; C7-C8-N9-C10 -52°; C8-N9-C10-C11 -174°; N9-C10-C11-C12 -66°; S2 on C5 axial; N9 on C8 axial | 0.00 |
| 2 | H18-N1-S2-O3 -172°; N1-S2-C5-C6 -175°; C7-C8-N9-C10 -174°; C8-N9-C10-C11 167°; N9-C10-C11-C12 62°; S2 on C5 equatorial; N9 on C8 equatorial | 0.38 |
| 3 | H18-N1-S2-O3 -106°; N1-S2-C5-C6 -170°; C7-C8-N9-C10 -171°; C8-N9-C10-C11 -174°; N9-C10-C11-C12 -175°; S2 on C5 equatorial; N9 on C8 equatorial | 0.89 |
| 4 | H18-N1-S2-O3 60°; N1-S2-C5-C6 -175°; C7-C8-N9-C10 -128°; C8-N9-C10-C11 87°; N9-C10-C11-C12 54°; S2 on C5 equatorial; N9 on C8 equatorial | 2.04 |
| 5 | H18-N1-S2-O3 -8°; N1-S2-C5-C6 76°; C7-C8-N9-C10 -73°; C8-N9-C10-C11 -175°; N9-C10-C11-C12 -63°; S2 on C5 equatorial; N9 on C8 equatorial | 3.81 |